Electron affinities of radicals (calculated, isolated molecules, 298.15 K, ±0.5 kcal/mol)

radical: anion | electron affinity (kcal/mol)
[CH2]S(=O)(=O)CC(=O)CF: [CH2-]S(=O)(=O)CC(=O)CF | 63.3
CS(=O)(=O)[CH]C(=O)CF: CS(=O)(=O)[CH-]C(=O)CF | 78.7
CS(=O)(=O)CC(=O)[CH]F: CS(=O)(=O)CC(=O)[CH-]F | 58.5
Cc1nnc([NH])nc1N: Cc1nnc([NH-])nc1N | 56.2
Cc1nnc(N)nc1[NH]: Cc1nnc(N)nc1[NH-] | 67.0
NCC1CCC([S])C1: NCC1CCC([S-])C1 | 50.7
N#C[CH]C#N: N#C[CH-]C#N | 67.0
FC(F)C1=C[N]N=N1: FC(F)c1c[n-]nn1 | 92.6
O=C([CH]F)C=CCBr: O=C(C=CCBr)[CH-]F | 53.0
[O]B(O)c1csnn1: [O-]B(O)c1csnn1 | 83.0
CN(C)[CH]C(=O)SCO: CN(C)[CH-]C(=O)SCO | 40.6